## Reaction energies (computed, gas phase, 298.15 K, ±0.8 kcal/mol)

reaction: type | heat of reaction (kcal/mol) | ΔG (kcal/mol)
- NNC1CC(N)(CO)C1 + ClCl (chlorine) = NNC1(Cl)CC(N)(CO)C1 + Cl (hydrogen chloride): chlorination of a saturated carbon | -36.7 | -35.9
- NNC1CC(NO)(NO)C2NCCC12 + ClCl (chlorine) = NNC1CC(NO)(NO)C2NCC(Cl)C12 + Cl (hydrogen chloride): chlorination of a saturated carbon | -28.1 | -26.6
- NNC1CC([N+](=O)[O-])C(C(=O)NC2CCCNCCC2)CCN1 + O (water) = NC1CCCNCCC1 + NNC1CC([N+](=O)[O-])C(C(=O)O)CCN1: hydrolysis of the C(=O)-N bond | 8.6 | 5.9
- NNC1CC1NCCO + ClCl (chlorine) = NNC1CC1(Cl)NCCO + Cl (hydrogen chloride): chlorination of a saturated carbon | -31.3 | -30.7
- NNC1CCC(C(F)(F)F)CCC1S(=O)(=O)c1nccnn1 + O[N+](=O)[O-] (nitric acid) = NNC1CCC(C(F)(F)F)CCC1S(=O)(=O)c1ncc([N+](=O)[O-])nn1 + O (water): nitration of the aromatic ring with nitric acid | -21.3 | -19.2
- NNC1CCC(C=O)CCC1O = NNC1=CCCC(C=O)CC1 + O (water): loss of water | 6.3 | -5.8